**Calculated tautomeric equilibria (isolated molecules, 298.15 K, machine-learned potential, ±0.014 eV)**

tautomer A	tautomer B	ΔH (A to B) (eV)	ΔG (A to B) (eV)	B at equilibrium (%)
O=C1COC=C1Cl	Oc1cocc1Cl	0.141	0.144	<1
O=C1COC=C1F	Oc1cocc1F	0.133	0.131	<1